## Conformers (computed, isolated molecules, atoms numbered as in the SMILES, hydrogens last, ±0.4 kJ/mol)

### CN(c1cc(O)c([Si](C)(C)C)c(F)c1)c1scnc1N

| conformer | shape | relative energy (kJ/mol) |
| --- | --- | --- |
| 1 | C1-N2-C3-C4 -175°; C4-C5-O6-H25 1°; C5-C7-Si8-C9 180°; C1-N2-C15-S16 86°; N18-C19-N20-H37 157° | 0.0 |
| 2 | C1-N2-C3-C4 -177°; C4-C5-O6-H25 0°; C5-C7-Si8-C9 -180°; C1-N2-C15-S16 -84°; N18-C19-N20-H37 -149° | 1.3 |
| 3 | C1-N2-C3-C4 -1°; C4-C5-O6-H25 -1°; C5-C7-Si8-C9 59°; C1-N2-C15-S16 81°; N18-C19-N20-H37 20° | 3.2 |
| 4 | C1-N2-C3-C4 -10°; C4-C5-O6-H25 0°; C5-C7-Si8-C9 178°; C1-N2-C15-S16 -66°; N18-C19-N20-H37 30° | 4.2 |

### CN(c1cc(O)ncn1)[C@@H](Oc1nnon1)c1cc(Cl)ccn1

| conformer | shape | relative energy (kJ/mol) |
| --- | --- | --- |
| 1 | C1-N2-C3-C4 -10°; C4-C5-O6-H28 180°; C1-N2-C10-O11 -77°; N2-C10-O11-C12 -153°; C10-O11-C12-N13 174° | 0.0 |
| 2 | C1-N2-C3-C4 -7°; C4-C5-O6-H28 180°; C1-N2-C10-O11 126°; N2-C10-O11-C12 -59°; C10-O11-C12-N13 -20° | 6.0 |
| 3 | C1-N2-C3-C4 179°; C4-C5-O6-H28 179°; C1-N2-C10-O11 131°; N2-C10-O11-C12 -59°; C10-O11-C12-N13 -25° | 6.6 |
| 4 | C1-N2-C3-C4 -176°; C4-C5-O6-H28 179°; C1-N2-C10-O11 123°; N2-C10-O11-C12 -70°; C10-O11-C12-N13 176° | 10.9 |
| 5 | C1-N2-C3-C4 -154°; C4-C5-O6-H28 179°; C1-N2-C10-O11 88°; N2-C10-O11-C12 -159°; C10-O11-C12-N13 15° | 12.1 |

### CN(c1cc(OC(F)(F)F)ccn1)c1cccc2nc[nH]c12

| conformer | shape | relative energy (kJ/mol) |
| --- | --- | --- |
| 1 | C1-N2-C3-C4 166°; C4-C5-O6-C7 6°; C5-O6-C7-F8 58°; C1-N2-C14-C15 -47° | 0.0 |
| 2 | C1-N2-C3-C4 -173°; C4-C5-O6-C7 -11°; C5-O6-C7-F8 -56°; C1-N2-C14-C15 59° | 0.4 |
| 3 | C1-N2-C3-C4 164°; C4-C5-O6-C7 -177°; C5-O6-C7-F8 178°; C1-N2-C14-C15 -46° | 2.0 |
| 4 | C1-N2-C3-C4 -173°; C4-C5-O6-C7 2°; C5-O6-C7-F8 60°; C1-N2-C14-C15 85° | 3.2 |
| 5 | C1-N2-C3-C4 -176°; C4-C5-O6-C7 -4°; C5-O6-C7-F8 -178°; C1-N2-C14-C15 95° | 3.3 |